**Isomers, calculated (gas phase, 298.15 K, ±0.012 eV)**

C12H19Cl2FO2

isomer	enthalpy above the lowest of these (eV)
CO[C@H]1CO[C@H]2[C@H]([C@H](F)[C@@H]1Cl)[C@@H](C)CC[C@@H]2Cl	0.000
CO[C@H]1CO[C@H]2[C@@H]([C@@H](F)[C@H]1Cl)[C@H](C)CC[C@@H]2Cl	0.097
CO[C@H]1CO[C@H]2[C@@H]([C@H](F)[C@@H]1Cl)[C@H](C)CC[C@@H]2Cl	0.185
CO[C@H]1CO[C@H]2[C@H]([C@H](F)[C@H]1Cl)[C@H](C)CC[C@H]2Cl	0.215

C6H9N3O2

isomer	enthalpy above the lowest of these (eV)
CC(=O)NC/C(CC#N)=N/O	0.000
CC(=O)NC/C(CC#N)=N\O	0.011

C13H23ClN5O2P

isomer	enthalpy above the lowest of these (eV)
CN(C)[C@H]1[C@H]([P@](C)CN)[C@@H](Cl)[C@@H](NC(=O)c2ncco2)N1C	0.000
CN(C)[C@H]1[C@H]([P@@](C)CN)[C@@H](Cl)[C@H](NC(=O)c2ncco2)N1C	0.098
CN(C)[C@H]1[C@H]([P@@](C)CN)[C@@H](Cl)[C@@H](NC(=O)c2ncco2)N1C	0.112
CN(C)[C@H]1[C@H]([P@](C)CN)[C@@H](Cl)[C@H](NC(=O)c2ncco2)N1C	0.197